Enthalpies of homolysis (computed, isolated molecules, 298.15 K, some bonds left out, ±0.02 eV)

CC(=O)C1(C)CCCC1

bond: radicals formed | enthalpy of homolysis (eV)
C-C: [CH3] (methyl radical) + CC1([C]=O)CCCC1 | 3.592
C-C: C[C]=O (acetyl radical) + C[C]1CCCC1 | 3.394
C-C: CC(=O)[C]1CCCC1 + [CH3] (methyl radical) | 3.294
C-H: [CH2]C(=O)C1(C)CCCC1 + [H] (hydrogen atom) | 4.161
C-H: [CH2]C1(C(C)=O)CCCC1 + [H] (hydrogen atom) | 4.385
C-H: CC(=O)C1(C)[CH]CCC1 + [H] (hydrogen atom) | 4.155
C-H: CC(=O)C1(C)C[CH]CC1 + [H] (hydrogen atom) | 4.186

N#CCC(=O)c1cccc(-c2ccccc2)c1

C-C: [C]#N + [CH2]C(=O)c1cccc(-c2ccccc2)c1 | 4.892
C-C: [CH2]C#N + O=[C]c1cccc(-c2ccccc2)c1 | 3.262
C-C: N#CC[C]=O + [c]1cccc(-c2ccccc2)c1 | 4.364
C-C: N#CCC(=O)c1c[c]ccc1 + [c]1ccccc1 (phenyl radical) | 5.162
C-H: N#C[CH]C(=O)c1cccc(-c2ccccc2)c1 + [H] (hydrogen atom) | 3.943
C-H: N#CCC(=O)c1[c]ccc(-c2ccccc2)c1 + [H] (hydrogen atom) | 4.900
C-H: N#CCC(=O)c1c[c]cc(-c2ccccc2)c1 + [H] (hydrogen atom) | 4.898
C-H: N#CCC(=O)c1cc[c]c(-c2ccccc2)c1 + [H] (hydrogen atom) | 4.897
C-H: N#CCC(=O)c1cccc(-c2[c]cccc2)c1 + [H] (hydrogen atom) | 4.904
C-H: N#CCC(=O)c1cccc(-c2c[c]ccc2)c1 + [H] (hydrogen atom) | 4.896
C-H: N#CCC(=O)c1cccc(-c2cc[c]cc2)c1 + [H] (hydrogen atom) | 4.903
C-H: N#CCC(=O)c1[c]c(-c2ccccc2)ccc1 + [H] (hydrogen atom) | 4.827

CN(C)C(N)CCC(=O)O

C-N: C[N]C + N[CH]CCC(=O)O | 3.238
C-N: CN(C)[CH]CCC(=O)O + [NH2] (amino radical) | 3.559
C-C: CN(C)[CH]N + [CH2]CC(=O)O | 3.604
C-C: [CH2]C(N)N(C)C + [CH2]C(=O)O | 3.777
C-C: [CH2]CC(N)N(C)C + O=[C]O | 4.070
C-O: CN(C)C(N)CC[C]=O + [OH] (hydroxyl radical) | 4.776
C-H: [CH2]N(C)C(N)CCC(=O)O + [H] (hydrogen atom) | 4.002
C-H: CN(C)[C](N)CCC(=O)O + [H] (hydrogen atom) | 3.999
N-H: CN(C)C([NH])CCC(=O)O + [H] (hydrogen atom) | 4.390
C-H: CN(C)C(N)[CH]CC(=O)O + [H] (hydrogen atom) | 4.258
C-H: CN(C)C(N)C[CH]C(=O)O + [H] (hydrogen atom) | 4.087
O-H: CN(C)C(N)CCC([O])=O + [H] (hydrogen atom) | 4.699

NC(C(=O)OCC(=O)O)[N+](=O)[O-]

C-N: [NH2] (amino radical) + O=C(O)COC(=O)[CH][N+](=O)[O-] | 3.875
C-C: N[CH][N+](=O)[O-] + O=[C]OCC(=O)O | 3.207
C-O: NC([C]=O)[N+](=O)[O-] + [O]CC(=O)O | 4.398
C-O: NC(C([O])=O)[N+](=O)[O-] + [CH2]C(=O)O | 3.703
C-C: [CH2]OC(=O)C(N)[N+](=O)[O-] + O=[C]O | 3.857
C-O: NC(C(=O)OC[C]=O)[N+](=O)[O-] + [OH] (hydroxyl radical) | 4.738
N-H: [NH]C(C(=O)OCC(=O)O)[N+](=O)[O-] + [H] (hydrogen atom) | 4.588
C-H: N[C](C(=O)OCC(=O)O)[N+](=O)[O-] + [H] (hydrogen atom) | 3.488
C-H: NC(C(=O)O[CH]C(=O)O)[N+](=O)[O-] + [H] (hydrogen atom) | 4.153
O-H: NC(C(=O)OCC([O])=O)[N+](=O)[O-] + [H] (hydrogen atom) | 4.820
C-N: N[CH]C(=O)OCC(=O)O + O=[N+][O-] | 1.714

C#Cc1cccc(OCC(C)(C)C)c1

C-C: [C]#C + CC(C)(C)COc1c[c]ccc1 | 6.050
C-O: C#Cc1c[c]ccc1 + CC(C)(C)C[O] | 4.417
C-O: C#Cc1cccc([O])c1 + [CH2]C(C)(C)C | 3.029
C-C: C#Cc1cccc(O[CH2])c1 + C[C](C)C (tert-butyl radical) | 3.757
C-C: C#Cc1cccc(OC[C](C)C)c1 + [CH3] (methyl radical) | 3.844
C-H: [C]#Cc1cccc(OCC(C)(C)C)c1 + [H] (hydrogen atom) | 5.645
C-H: C#Cc1[c]ccc(OCC(C)(C)C)c1 + [H] (hydrogen atom) | 4.983
C-H: C#Cc1c[c]cc(OCC(C)(C)C)c1 + [H] (hydrogen atom) | 4.894
C-H: C#Cc1cc[c]c(OCC(C)(C)C)c1 + [H] (hydrogen atom) | 4.906
C-H: C#Cc1cccc(O[CH]C(C)(C)C)c1 + [H] (hydrogen atom) | 4.218
C-H: C#Cc1cccc(OCC([CH2])(C)C)c1 + [H] (hydrogen atom) | 4.451
C-H: C#Cc1[c]c(OCC(C)(C)C)ccc1 + [H] (hydrogen atom) | 4.942

[N-]=[N+]=CCS

C-C: [CH]=[N+]=[N-] + [CH2]S | 3.447
C-S: [CH2]C=[N+]=[N-] + [SH] (sulfanyl radical) | 2.432
C-H: [N-]=[N+]=[C]CS + [H] (hydrogen atom) | 4.170
C-H: [N-]=[N+]=C[CH]S + [H] (hydrogen atom) | 3.176
S-H: [N-]=[N+]=CC[S] + [H] (hydrogen atom) | 3.740

C=Cc1cccc2ccc(CC)cc12

C-C: [CH]=C (vinyl radical) + CCc1ccc2ccc[c]c2c1 | 4.977
C-C: C=Cc1cccc2cc[c]cc12 + [CH2]C (ethyl radical) | 4.443
C-C: [CH2]c1ccc2cccc(C=C)c2c1 + [CH3] (methyl radical) | 3.318
C-H: [CH]=Cc1cccc2ccc(CC)cc12 + [H] (hydrogen atom) | 4.833
C-H: C=[C]c1cccc2ccc(CC)cc12 + [H] (hydrogen atom) | 4.297
C-H: C=Cc1[c]ccc2ccc(CC)cc12 + [H] (hydrogen atom) | 4.883
C-H: C=Cc1c[c]cc2ccc(CC)cc12 + [H] (hydrogen atom) | 4.887
C-H: C=Cc1cc[c]c2ccc(CC)cc12 + [H] (hydrogen atom) | 4.907
C-H: C=Cc1cccc2[c]cc(CC)cc12 + [H] (hydrogen atom) | 4.892
C-H: C=Cc1cccc2c[c]c(CC)cc12 + [H] (hydrogen atom) | 4.880
C-H: C=Cc1cccc2ccc([CH]C)cc12 + [H] (hydrogen atom) | 3.737
C-H: [CH2]Cc1ccc2cccc(C=C)c2c1 + [H] (hydrogen atom) | 4.403
C-H: C=Cc1cccc2ccc(CC)[c]c12 + [H] (hydrogen atom) | 4.841

ClCC=Cc1cccc(Cc2ccccc2)c1

C-Cl: [Cl] (chlorine atom) + [CH2]C=Cc1cccc(Cc2ccccc2)c1 | 2.822
C-C: [CH2]Cl + [CH]=Cc1cccc(Cc2ccccc2)c1 | 4.322
C-C: [CH]=CCCl + [c]1cccc(Cc2ccccc2)c1 | 5.088
C-C: ClCC=Cc1c[c]ccc1 + [CH2]c1ccccc1 (benzyl radical) | 3.944
C-C: [CH2]c1cccc(C=CCCl)c1 + [c]1ccccc1 (phenyl radical) | 3.931
C-H: Cl[CH]C=Cc1cccc(Cc2ccccc2)c1 + [H] (hydrogen atom) | 3.499
C-H: ClC[C]=Cc1cccc(Cc2ccccc2)c1 + [H] (hydrogen atom) | 4.702
C-H: ClCC=[C]c1cccc(Cc2ccccc2)c1 + [H] (hydrogen atom) | 4.531
C-H: ClCC=Cc1[c]ccc(Cc2ccccc2)c1 + [H] (hydrogen atom) | 4.875
C-H: ClCC=Cc1c[c]cc(Cc2ccccc2)c1 + [H] (hydrogen atom) | 4.881
C-H: ClCC=Cc1cc[c]c(Cc2ccccc2)c1 + [H] (hydrogen atom) | 4.900
C-H: ClCC=Cc1cccc([CH]c2ccccc2)c1 + [H] (hydrogen atom) | 3.601
C-H: ClCC=Cc1cccc(Cc2[c]cccc2)c1 + [H] (hydrogen atom) | 4.884
C-H: ClCC=Cc1cccc(Cc2c[c]ccc2)c1 + [H] (hydrogen atom) | 4.880
C-H: ClCC=Cc1cccc(Cc2cc[c]cc2)c1 + [H] (hydrogen atom) | 4.897
C-H: ClCC=Cc1[c]c(Cc2ccccc2)ccc1 + [H] (hydrogen atom) | 4.874